Geometry (calculated, gas phase, Å, at the energy minimum):

CS[C@@]12CS[C@@H](/C=C\c3ccccc3)C[C@H]1COCO2, C16H20O2S2

40
C16H20O2S2
C -4.079 -0.945 2.077
S -2.622 0.018 2.512
C -1.314 -1.049 1.802
C -1.572 -1.410 0.346
S -1.661 0.024 -0.742
C -0.072 0.817 -0.321
C -0.037 2.138 -1.020
C 0.665 2.445 -2.119
C 1.510 1.549 -2.925
C 2.701 2.048 -3.462
C 3.534 1.239 -4.223
C 3.180 -0.082 -4.478
C 1.985 -0.582 -3.971
C 1.154 0.225 -3.203
C 0.098 0.992 1.189
C 0.041 -0.340 1.922
C 0.447 -0.269 3.384
O 0.463 -1.584 3.924
C -0.799 -2.175 3.820
O -1.236 -2.297 2.482
H -3.922 -1.994 2.319
H -4.895 -0.558 2.682
H -4.329 -0.826 1.025
H -2.513 -1.946 0.238
H -0.770 -2.079 0.027
H 0.727 0.173 -0.695
H -0.618 2.924 -0.549
H 0.644 3.479 -2.447
H 2.976 3.077 -3.271
H 4.454 1.641 -4.624
H 3.822 -0.711 -5.078
H 1.693 -1.601 -4.184
H 0.208 -0.162 -2.845
H -0.661 1.680 1.565
H 1.077 1.450 1.363
H 0.753 -1.024 1.447
H -0.238 0.366 3.958
H 1.457 0.123 3.488
H -0.716 -3.186 4.202
H -1.532 -1.589 4.384

Rotational constants (GHz): 0.608, 0.145, 0.138

CS[C@@]12CS[C@H](/C=C/c3ccccc3)C[C@H]1COCO2, C16H20O2S2

40
C16H20O2S2
C 0.328 -3.850 -2.570
S 0.899 -2.774 -1.245
C 1.360 -1.281 -2.223
C 0.130 -0.620 -2.860
S -0.563 0.768 -1.913
C -0.188 0.192 -0.225
C -0.769 1.178 0.733
C -1.740 0.874 1.601
C -2.352 1.779 2.580
C -3.493 1.355 3.266
C -4.120 2.178 4.195
C -3.610 3.443 4.458
C -2.467 3.875 3.788
C -1.843 3.052 2.862
C 1.331 0.038 -0.030
C 2.102 -0.307 -1.304
C 3.496 -0.830 -0.997
O 4.183 -1.129 -2.204
C 3.476 -2.087 -2.928
O 2.198 -1.631 -3.317
H -0.600 -3.493 -3.010
H 0.152 -4.821 -2.115
H 1.090 -3.942 -3.339
H -0.649 -1.355 -3.048
H 0.444 -0.198 -3.814
H -0.677 -0.772 -0.094
H -0.355 2.181 0.691
H -2.139 -0.136 1.587
H -3.893 0.370 3.062
H -5.003 1.830 4.711
H -4.092 4.086 5.180
H -2.058 4.854 3.995
H -0.948 3.399 2.364
H 1.737 0.974 0.361
H 1.496 -0.726 0.735
H 2.218 0.600 -1.902
H 4.084 -0.073 -0.481
H 3.443 -1.725 -0.368
H 3.369 -3.003 -2.335
H 4.020 -2.270 -3.848

Rotational constants (GHz): 0.729, 0.114, 0.110